Tautomeric equilibria (computed, isolated molecules, 298.15 K, from a machine-learned potential, ±1.4 kJ/mol):

tautomer A: tautomer B, ΔH (A to B) (kJ/mol), ΔG (A to B) (kJ/mol), B at equilibrium (%)
- CCCC(=O)NCS: CCCC(O)=NCS, 58.2, 58.5, <1
- CCCC(=O)NCS: CCC=C(O)NCS, 105.0, 103.6, <1
- Cc1nc(N)c[nH]1: CC1=NCC(N)=N1, 11.0, 13.9, <1
- Cc1nc(N)c[nH]1: CC1=NC(=N)CN1, 29.7, 31.5, <1
- Cc1nc(N)c[nH]1: C=C1NC=C(N)N1, 119.7, 123.4, <1
- Cc1nc(N)c[nH]1: CC1=NCC(=N)N1, 20.9, 22.8, <1